**Computed geometry (isolated molecules, Å, at the energy minimum)**

23
C7H10BrNO4
C 0.9127 3.7865 -1.1925
C 0.9169 1.3978 -0.2670
H -2.2074 -1.0786 -0.5964
O 1.3566 -0.8264 1.2527
H 1.2063 -2.3036 1.9500
O 0.7773 -3.1859 2.0649
H 0.9850 4.1693 -0.1750
H 1.9267 3.7233 -1.5883
O -0.6545 2.1242 -1.8878
H -0.5568 0.1587 -1.0525
H -2.5285 -2.6280 0.2192
C 0.4497 -0.8745 0.4214
N 0.2193 0.1496 -0.4091
C -0.4546 -2.0889 0.2427
O -0.9880 -4.1976 1.1834
H 1.9785 1.2943 -0.5025
Br -2.4140 -0.7632 1.8505
C -1.9319 -1.7237 0.2314
H -0.2261 -2.5156 -0.7401
C 0.2916 2.4213 -1.1921
H 0.8611 1.7572 0.7635
C -0.2428 -3.2556 1.2293
H 0.3229 4.4594 -1.8056
SMILES: CC(=O)CNC(=O)[C@H](CBr)C(=O)O

48
C15H24N4O5
O -1.7735 3.0922 -2.0612
H 1.8416 -2.9094 -0.7567
H -0.3026 0.6736 2.6302
C -1.2100 1.8556 -1.6991
C -0.9720 4.2441 -1.8856
H 2.6414 -4.2179 1.8113
H -1.2712 -0.7855 0.9963
C 0.8161 -0.4025 -0.5596
H 1.5377 -4.3335 3.0288
C 2.9450 -1.4139 0.1196
H -0.5554 2.6244 0.2842
N 1.8167 1.8693 -0.2966
H -1.3519 1.0441 0.3844
C 1.6001 -0.8487 0.6770
H 0.3081 0.7326 -2.9269
N 2.3401 -3.8166 2.6971
O 0.3807 -1.1686 -1.3894
C -3.9927 -0.0673 -0.5894
O 2.8884 1.3855 -0.6383
H -0.5346 4.3009 -0.8876
C -0.1152 -2.5906 1.2556
C 0.2247 1.5256 -2.1889
C -3.5068 0.9109 -1.3537
H -0.1702 4.2942 -2.6246
H 2.7599 -1.8973 2.5916
H -0.2778 -3.4283 1.9310
H 3.7690 -1.3425 0.8249
C -0.7363 1.6882 -0.2347
H -2.4080 0.9504 -3.1885
H -4.9177 0.0487 -0.0431
C 0.5990 1.1088 -0.7454
H -1.6305 5.0951 -2.0304
H 0.5800 -0.6510 3.4167
C 0.2309 -0.2615 2.4655
N 2.3277 -2.7843 0.1255
H -1.7931 -0.1880 -1.9892
H 0.7931 2.3968 -2.5050
N 1.9343 -2.4695 2.4787
H -4.0387 1.8516 -1.4264
H -1.4866 -1.4940 2.5676
C -0.7353 -1.2745 1.8088
O 1.6826 2.9318 0.2778
H 3.2606 -1.0516 -0.8527
C -2.2274 0.8035 -2.1209
O 1.4179 0.0989 1.6901
H -3.4815 -1.0190 -0.5053
C 1.3557 -2.2796 1.1434
H -0.5621 -2.8314 0.2930
SMILES: C=CC[C@@]1(OC)C[C@](C(=O)[C@]23CN[C@]2(NN)CCCO3)([N+](=O)[O-])C1